Reaction enthalpies from bond strengths (calculated, gas phase, 298.15 K, bond dissociation enthalpies in kcal/mol, ±0.5 kcal/mol)

CCC#CCC1CC1 + Br -> CBr + CC#CCC1CC1; broken C-C in CCC#CCC1CC1 78.3, Br-H in Br 87.2; formed C-Br in CBr 70.2, C-H in CC#CCC1CC1 90.7; ΔH 165.5 - 160.9 = 4.6 kcal/mol

CCC#CC[N+](=O)[O-] + ClCl -> Cl + CC(Cl)C#CC[N+](=O)[O-]; broken H-C in CCC#CC[N+](=O)[O-] 88.7, Cl-Cl in ClCl 57.8; formed H-Cl in Cl 103.0, C-Cl in CC(Cl)C#CC[N+](=O)[O-] 70.0; ΔH 146.5 - 173.0 = -26.5 kcal/mol

CCCC#CCC(F)(F)F + Br -> FC(F)(F)CC#CCCCBr + [H][H]; broken C-H in CCCC#CCC(F)(F)F 101.7, Br-H in Br 87.2; formed C-Br in FC(F)(F)CC#CCCCBr 72.1, H-H in [H][H] 104.1; ΔH 188.9 - 176.2 = 12.7 kcal/mol